Reaction enthalpies from bond strengths (calculated, gas phase, 298.15 K, bond dissociation enthalpies in kJ/mol, ±2 kJ/mol):

NC(F)Sc1nnon1 + [H][H] -> NCSc1nnon1 + F
Broken: C-F in NC(F)Sc1nnon1 447, H-H in [H][H] 435
Formed: C-H in NCSc1nnon1 382, F-H in F 570
ΔH = 882 - 952 = -70 kJ/mol